Computed conformers (gas phase, atoms numbered as in the SMILES, hydrogens last, machine-learned potential, ±0.4 kJ/mol):

CC[C@H](CO)CC(C)(C)C

| conformer | shape | relative energy (kJ/mol) |
| --- | --- | --- |
| 1 | C1-C2-C3-C4 -166°; C2-C3-C4-O5 62°; C3-C4-O5-H19 66°; C2-C3-C6-C7 -135°; C3-C6-C7-C8 -176° | 0.00 |
| 2 | C1-C2-C3-C4 -75°; C2-C3-C4-O5 174°; C3-C4-O5-H19 -62°; C2-C3-C6-C7 -98°; C3-C6-C7-C8 -66° | 1.62 |
| 3 | C1-C2-C3-C4 -55°; C2-C3-C4-O5 -55°; C3-C4-O5-H19 -174°; C2-C3-C6-C7 -135°; C3-C6-C7-C8 65° | 2.22 |
| 4 | C1-C2-C3-C4 -62°; C2-C3-C4-O5 -60°; C3-C4-O5-H19 -177°; C2-C3-C6-C7 -104°; C3-C6-C7-C8 176° | 2.36 |
| 5 | C1-C2-C3-C4 -171°; C2-C3-C4-O5 176°; C3-C4-O5-H19 177°; C2-C3-C6-C7 -123°; C3-C6-C7-C8 180° | 4.90 |

CC[C@H](CO)CCN

| conformer | shape | relative energy (kJ/mol) |
| --- | --- | --- |
| 1 | C1-C2-C3-C4 -165°; C2-C3-C4-O5 -177°; C3-C4-O5-H17 78°; C2-C3-C6-C7 75°; C3-C6-C7-N8 87°; hydrogen bond O5-H···N8 1.97 Å | 0.00 |
| 2 | C1-C2-C3-C4 57°; C2-C3-C4-O5 152°; C3-C4-O5-H17 24°; C2-C3-C6-C7 173°; C3-C6-C7-N8 52°; hydrogen bond O5-H···N8 1.93 Å | 3.52 |

CC[C@H](CO)CCO

| conformer | shape | relative energy (kJ/mol) |
| --- | --- | --- |
| 1 | C1-C2-C3-C4 -175°; C2-C3-C4-O5 -69°; C3-C4-O5-H17 -79°; C2-C3-C6-C7 174°; C3-C6-C7-O8 -80°; hydrogen bond O5-H···O8 2.01 Å | 0.00 |
| 2 | C1-C2-C3-C4 -173°; C2-C3-C4-O5 164°; C3-C4-O5-H17 -64°; C2-C3-C6-C7 -176°; C3-C6-C7-O8 -77°; hydrogen bond O8-H···O5 1.86 Å | 1.49 |
| 3 | C1-C2-C3-C4 -172°; C2-C3-C4-O5 -55°; C3-C4-O5-H17 178°; C2-C3-C6-C7 55°; C3-C6-C7-O8 74°; hydrogen bond O8-H···O5 1.85 Å | 1.99 |
| 4 | C1-C2-C3-C4 -170°; C2-C3-C4-O5 161°; C3-C4-O5-H17 -174°; C2-C3-C6-C7 -172°; C3-C6-C7-O8 -76°; hydrogen bond O8-H···O5 1.85 Å | 2.06 |
| 5 | C1-C2-C3-C4 62°; C2-C3-C4-O5 -80°; C3-C4-O5-H17 -77°; C2-C3-C6-C7 -175°; C3-C6-C7-O8 -78°; hydrogen bond O5-H···O8 2.00 Å | 4.44 |

CC[C@H](CO)CCl

| conformer | shape | relative energy (kJ/mol) |
| --- | --- | --- |
| 1 | C1-C2-C3-C4 -179°; C2-C3-C4-O5 174°; C3-C4-O5-H16 172°; C2-C3-C6-Cl7 58° | 0.00 |
| 2 | C1-C2-C3-C4 -58°; C2-C3-C4-O5 -56°; C3-C4-O5-H16 -169°; C2-C3-C6-Cl7 -171° | 1.72 |
| 3 | C1-C2-C3-C4 -177°; C2-C3-C4-O5 -70°; C3-C4-O5-H16 -86°; C2-C3-C6-Cl7 174° | 3.73 |
| 4 | C1-C2-C3-C4 -57°; C2-C3-C4-O5 -44°; C3-C4-O5-H16 -59°; C2-C3-C6-Cl7 66° | 3.79 |
| 5 | C1-C2-C3-C4 -169°; C2-C3-C4-O5 -62°; C3-C4-O5-H16 -169°; C2-C3-C6-Cl7 -172° | 3.88 |

CC[C@H](CO)C[S@](C)=O

| conformer | shape | relative energy (kJ/mol) |
| --- | --- | --- |
| 1 | C1-C2-C3-C4 -172°; C2-C3-C4-O5 163°; C3-C4-O5-H18 76°; C2-C3-C6-S7 -179°; C3-C6-S7-C8 49°; hydrogen bond O5-H···O9 1.78 Å | 0.00 |
| 2 | C1-C2-C3-C4 -58°; C2-C3-C4-O5 -47°; C3-C4-O5-H18 -72°; C2-C3-C6-S7 59°; C3-C6-S7-C8 -180°; hydrogen bond O5-H···O9 1.85 Å | 1.26 |
| 3 | C1-C2-C3-C4 -173°; C2-C3-C4-O5 -50°; C3-C4-O5-H18 -69°; C2-C3-C6-S7 57°; C3-C6-S7-C8 -179°; hydrogen bond O5-H···O9 1.83 Å | 2.95 |
| 4 | C1-C2-C3-C4 -71°; C2-C3-C4-O5 -74°; C3-C4-O5-H18 -86°; C2-C3-C6-S7 172°; C3-C6-S7-C8 51°; hydrogen bond O5-H···O9 1.92 Å | 4.63 |
| 5 | C1-C2-C3-C4 69°; C2-C3-C4-O5 176°; C3-C4-O5-H18 84°; C2-C3-C6-S7 86°; C3-C6-S7-C8 -176°; hydrogen bond O5-H···O9 1.91 Å | 8.45 |

CC[C@H](CO)Cc1ccc(Cl)cc1

| conformer | shape | relative energy (kJ/mol) |
| --- | --- | --- |
| 1 | C1-C2-C3-C4 -58°; C2-C3-C4-O5 -61°; C3-C4-O5-H22 -180°; C2-C3-C6-C7 -176°; C3-C6-C7-C8 76° | 0.00 |
| 2 | C1-C2-C3-C4 -170°; C2-C3-C4-O5 -179°; C3-C4-O5-H22 -67°; C2-C3-C6-C7 63°; C3-C6-C7-C8 -94° | 0.87 |
| 3 | C1-C2-C3-C4 -171°; C2-C3-C4-O5 -65°; C3-C4-O5-H22 179°; C2-C3-C6-C7 -177°; C3-C6-C7-C8 -101° | 1.24 |
| 4 | C1-C2-C3-C4 -66°; C2-C3-C4-O5 180°; C3-C4-O5-H22 -171°; C2-C3-C6-C7 64°; C3-C6-C7-C8 -90° | 2.36 |
| 5 | C1-C2-C3-C4 -59°; C2-C3-C4-O5 -59°; C3-C4-O5-H22 -178°; C2-C3-C6-C7 -64°; C3-C6-C7-C8 105° | 3.26 |